Conformers (computed, gas phase, atoms numbered as in the SMILES, hydrogens last, machine-learned potential, ±0.4 kJ/mol):

O/N=C/c1cc(NO)ccn1

conformer,shape,relative energy (kJ/mol)
1,H12-O1-N2-C3 180°; N2-C3-C4-C5 0°; C5-C6-N7-O8 -159°; C6-N7-O8-H16 -123°,0.0
2,H12-O1-N2-C3 -179°; N2-C3-C4-C5 0°; C5-C6-N7-O8 -24°; C6-N7-O8-H16 120°,0.6
3,H12-O1-N2-C3 -180°; N2-C3-C4-C5 179°; C5-C6-N7-O8 23°; C6-N7-O8-H16 -122°,15.5
4,H12-O1-N2-C3 -180°; N2-C3-C4-C5 -179°; C5-C6-N7-O8 -161°; C6-N7-O8-H16 -122°,15.7

O/N=C\c1cc(NO)ccn1

conformer,shape,relative energy (kJ/mol)
1,H12-O1-N2-C3 -1°; N2-C3-C4-C5 -179°; C5-C6-N7-O8 -23°; C6-N7-O8-H16 122°; hydrogen bond O1-H···N11 1.74 Å,0.0
2,H12-O1-N2-C3 0°; N2-C3-C4-C5 179°; C5-C6-N7-O8 160°; C6-N7-O8-H16 122°; hydrogen bond O1-H···N11 1.74 Å,0.5
3,H12-O1-N2-C3 -180°; N2-C3-C4-C5 1°; C5-C6-N7-O8 -158°; C6-N7-O8-H16 -122°,6.2
4,H12-O1-N2-C3 180°; N2-C3-C4-C5 -3°; C5-C6-N7-O8 -26°; C6-N7-O8-H16 119°,8.2

N/C=C(\c1ccc([N+](=O)[O-])cc1)C1CC1

conformer,shape,relative energy (kJ/mol)
1,H16-N1-C2-C3 -154°; C2-C3-C4-C5 -37°; C6-C7-N8-O9 180°; C2-C3-C13-C14 -21°,0.0
2,H16-N1-C2-C3 25°; C2-C3-C4-C5 -148°; C6-C7-N8-O9 178°; C2-C3-C13-C14 -117°,0.4
3,H16-N1-C2-C3 -154°; C2-C3-C4-C5 -136°; C6-C7-N8-O9 178°; C2-C3-C13-C14 -116°,5.4

OC1=CCC[C@H]1CF

conformer,shape,relative energy (kJ/mol)
1,H9-O1-C2-C3 -160°; C5-C6-C7-F8 177°,0.0
2,H9-O1-C2-C3 167°; C5-C6-C7-F8 -71°,6.8
3,H9-O1-C2-C3 -150°; C5-C6-C7-F8 63°,9.8
4,H9-O1-C2-C3 167°; C5-C6-C7-F8 52°,10.4